**Conformers, computed (gas phase, atoms numbered as in the SMILES, hydrogens last, from a machine-learned potential, ±0.4 kJ/mol)**

**CC(C)/N=C/C=C\CN**

conformer: shape | energy above the lowest (kJ/mol)
- 1: C1-C2-N4-C5 -119°; N4-C5-C6-C7 179°; C6-C7-C8-N9 116°; C7-C8-N9-H22 62° | 0.00
- 2: C1-C2-N4-C5 -118°; N4-C5-C6-C7 -26°; C6-C7-C8-N9 81°; C7-C8-N9-H22 54° | 1.66
- 3: C1-C2-N4-C5 122°; N4-C5-C6-C7 -26°; C6-C7-C8-N9 86°; C7-C8-N9-H22 -73° | 4.29
- 4: C1-C2-N4-C5 118°; N4-C5-C6-C7 -180°; C6-C7-C8-N9 -64°; C7-C8-N9-H22 -54° | 4.63
- 5: C1-C2-N4-C5 -119°; N4-C5-C6-C7 179°; C6-C7-C8-N9 100°; C7-C8-N9-H22 168° | 5.93

**CC(C)/N=C\C=C/CN**

- 1: C1-C2-N4-C5 149°; N4-C5-C6-C7 -177°; C6-C7-C8-N9 -127°; C7-C8-N9-H22 -175° | 0.00
- 2: C1-C2-N4-C5 -91°; N4-C5-C6-C7 179°; C6-C7-C8-N9 117°; C7-C8-N9-H22 -56° | 0.98
- 3: C1-C2-N4-C5 -93°; N4-C5-C6-C7 -176°; C6-C7-C8-N9 -142°; C7-C8-N9-H22 -65° | 5.60